Calculated conformers (gas phase, atoms numbered as in the SMILES, hydrogens last, machine-learned potential, ±0.1 kcal/mol):

O=C(N[C@@H]1C[C@H]2OC[C@@H]3CCCCC[C@]32O1)c1ccncn1:

conformer: shape | relative energy (kcal/mol)
1: O1-C2-N3-C4 4°; C2-N3-C4-C5 -82°; O1-C2-C17-C18 1° | 0.00
2: O1-C2-N3-C4 3°; C2-N3-C4-C5 -80°; O1-C2-C17-C18 1° | 0.66
3: O1-C2-N3-C4 8°; C2-N3-C4-C5 -141°; O1-C2-C17-C18 1° | 0.69
4: O1-C2-N3-C4 -11°; C2-N3-C4-C5 50°; O1-C2-C17-C18 -1°; hydrogen bond N3-H···N22 2.16 Å | 0.97
5: O1-C2-N3-C4 -9°; C2-N3-C4-C5 47°; O1-C2-C17-C18 -1°; hydrogen bond N3-H···N22 2.16 Å | 1.80

O[C@@H]1CCCC[C@@]2(F)CC[C@@H](C(F)(F)F)[C@H]2C1:

1: H18-O1-C2-C3 176°; C10-C11-C12-F13 167° | 0.00
2: H18-O1-C2-C3 -53°; C10-C11-C12-F13 -69° | 1.00
3: H18-O1-C2-C3 174°; C10-C11-C12-F13 52° | 1.89
4: H18-O1-C2-C3 -170°; C10-C11-C12-F13 168° | 3.46
5: H18-O1-C2-C3 -60°; C10-C11-C12-F13 170° | 4.24

O[C@@H]1CCCC[C@@]2(F)CC[C@H](C(F)(F)F)[C@@H]2C1:

1: H18-O1-C2-C3 173°; C10-C11-C12-F13 65° | 0.00
2: H18-O1-C2-C3 -47°; C10-C11-C12-F13 -67° | 0.29
3: H18-O1-C2-C3 54°; C10-C11-C12-F13 171° | 0.42
4: H18-O1-C2-C3 170°; C10-C11-C12-F13 54° | 0.74
5: H18-O1-C2-C3 173°; C10-C11-C12-F13 -67° | 1.03